**Enthalpies of isomers of C11H12ClN7O4, computed (isolated molecules, 298.15 K, machine-learned potential, ±0.3 kcal/mol)**

isomer	ΔH relative to the lowest isomer listed (kcal/mol)
O/N=C/c1nonc1N(CCl)C1(Oc2ncc(O)nn2)CCC1	0.0
O/N=C\c1nonc1N(CCl)C1(Oc2ncc(O)nn2)CCC1	4.6